Computed conformers (isolated molecules, atoms numbered as in the SMILES, hydrogens last, ±0.1 kcal/mol)

OCC[C@H]1C[C@@H]2CN[C@H]3CCCC[C@]123:

{"conformer": "1", "shape": "H15-O1-C2-C3 78°; O1-C2-C3-C4 -73°; C2-C3-C4-C5 -54°; N8 on C9 equatorial; C4 on C14 axial; C6 on C14 equatorial; hydrogen bond O1-H···N8 2.02 Å", "delta_e_kcal_per_mol": 0.00}
{"conformer": "2", "shape": "H15-O1-C2-C3 179°; O1-C2-C3-C4 -64°; C2-C3-C4-C5 171°; N8 on C9 equatorial; C4 on C14 axial; C6 on C14 equatorial", "delta_e_kcal_per_mol": 1.62}
{"conformer": "3", "shape": "H15-O1-C2-C3 -63°; O1-C2-C3-C4 -62°; C2-C3-C4-C5 171°; N8 on C9 equatorial; C4 on C14 axial; C6 on C14 equatorial", "delta_e_kcal_per_mol": 1.70}
{"conformer": "4", "shape": "H15-O1-C2-C3 179°; O1-C2-C3-C4 179°; C2-C3-C4-C5 73°; N8 on C9 equatorial; C4 on C14 axial; C6 on C14 equatorial", "delta_e_kcal_per_mol": 1.71}
{"conformer": "5", "shape": "H15-O1-C2-C3 -62°; O1-C2-C3-C4 -178°; C2-C3-C4-C5 73°; N8 on C9 equatorial; C4 on C14 axial; C6 on C14 equatorial", "delta_e_kcal_per_mol": 1.78}

OCC[C@H]1C[C@@H]2CN[C@H]3CCCC[C@@]123:

{"conformer": "1", "shape": "H15-O1-C2-C3 59°; O1-C2-C3-C4 177°; C2-C3-C4-C5 175°; N8 on C9 equatorial; C4 on C14 equatorial; C6 on C14 axial", "delta_e_kcal_per_mol": 0.00}
{"conformer": "2", "shape": "H15-O1-C2-C3 -60°; O1-C2-C3-C4 -180°; C2-C3-C4-C5 175°; N8 on C9 equatorial; C4 on C14 equatorial; C6 on C14 axial", "delta_e_kcal_per_mol": 0.05}
{"conformer": "3", "shape": "H15-O1-C2-C3 -177°; O1-C2-C3-C4 66°; C2-C3-C4-C5 76°; N8 on C9 axial; C4 on C14 axial; C6 on C14 equatorial", "delta_e_kcal_per_mol": 1.89}
{"conformer": "4", "shape": "H15-O1-C2-C3 179°; O1-C2-C3-C4 -179°; C2-C3-C4-C5 77°; N8 on C9 axial; C4 on C14 axial; C6 on C14 equatorial", "delta_e_kcal_per_mol": 2.01}
{"conformer": "5", "shape": "H15-O1-C2-C3 58°; O1-C2-C3-C4 180°; C2-C3-C4-C5 178°; N8 on C9 axial; C4 on C14 axial; C6 on C14 equatorial", "delta_e_kcal_per_mol": 2.74}

CN(C)C[C@H](O)F:

{"conformer": "1", "shape": "C1-N2-C4-C5 -152°; N2-C4-C5-O6 41°; C4-C5-O6-H17 -30°; hydrogen bond O6-H···N2 2.04 Å", "delta_e_kcal_per_mol": 0.00}
{"conformer": "2", "shape": "C1-N2-C4-C5 -73°; N2-C4-C5-O6 -35°; C4-C5-O6-H17 4°; hydrogen bond O6-H···N2 2.07 Å", "delta_e_kcal_per_mol": 2.60}
{"conformer": "3", "shape": "C1-N2-C4-C5 -80°; N2-C4-C5-O6 -168°; C4-C5-O6-H17 177°", "delta_e_kcal_per_mol": 3.84}
{"conformer": "4", "shape": "C1-N2-C4-C5 -159°; N2-C4-C5-O6 -173°; C4-C5-O6-H17 177°", "delta_e_kcal_per_mol": 4.67}

CCC[C@H](C)c1cc(NC(C)=O)c(C=O)c(N(C)C)c1:

{"conformer": "1", "shape": "C1-C2-C3-C4 178°; C2-C3-C4-C5 -175°; C3-C4-C6-C7 -112°; C7-C8-N9-C10 -2°; C8-N9-C10-C11 180°; hydrogen bond N9-H···O15 1.81 Å", "delta_e_kcal_per_mol": 0.00}
{"conformer": "2", "shape": "C1-C2-C3-C4 -175°; C2-C3-C4-C5 -63°; C3-C4-C6-C7 63°; C7-C8-N9-C10 -3°; C8-N9-C10-C11 -176°; hydrogen bond N9-H···O15 1.81 Å", "delta_e_kcal_per_mol": 0.76}
{"conformer": "3", "shape": "C1-C2-C3-C4 -176°; C2-C3-C4-C5 -64°; C3-C4-C6-C7 -119°; C7-C8-N9-C10 1°; C8-N9-C10-C11 -179°; hydrogen bond N9-H···O15 1.81 Å", "delta_e_kcal_per_mol": 0.91}
{"conformer": "4", "shape": "C1-C2-C3-C4 -59°; C2-C3-C4-C5 -57°; C3-C4-C6-C7 73°; C7-C8-N9-C10 -3°; C8-N9-C10-C11 -176°; hydrogen bond N9-H···O15 1.81 Å", "delta_e_kcal_per_mol": 1.07}
{"conformer": "5", "shape": "C1-C2-C3-C4 -75°; C2-C3-C4-C5 -168°; C3-C4-C6-C7 58°; C7-C8-N9-C10 -2°; C8-N9-C10-C11 178°; hydrogen bond N9-H···O15 1.81 Å", "delta_e_kcal_per_mol": 1.34}

CN(N)[C@]1(Cl)CO[C@@H]1NN:

{"conformer": "1", "shape": "C1-N2-N3-H14 45°; C1-N2-C4-Cl5 -57°; O7-C8-N9-N10 60°; C8-N9-N10-H20 83°", "delta_e_kcal_per_mol": 0.00}
{"conformer": "2", "shape": "C1-N2-N3-H14 -159°; C1-N2-C4-Cl5 -61°; O7-C8-N9-N10 -39°; C8-N9-N10-H20 -78°", "delta_e_kcal_per_mol": 0.39}
{"conformer": "3", "shape": "C1-N2-N3-H14 -158°; C1-N2-C4-Cl5 -59°; O7-C8-N9-N10 59°; C8-N9-N10-H20 83°", "delta_e_kcal_per_mol": 1.19}
{"conformer": "4", "shape": "C1-N2-N3-H14 83°; C1-N2-C4-Cl5 -58°; O7-C8-N9-N10 71°; C8-N9-N10-H20 160°", "delta_e_kcal_per_mol": 1.67}
{"conformer": "5", "shape": "C1-N2-N3-H14 60°; C1-N2-C4-Cl5 63°; O7-C8-N9-N10 -46°; C8-N9-N10-H20 29°", "delta_e_kcal_per_mol": 3.27}

C[S@](=O)c1ccc(S)[nH]1:

{"conformer": "1", "shape": "C1-S2-C4-C5 -81°; C6-C7-S8-H15 -94°", "delta_e_kcal_per_mol": 0.00}
{"conformer": "2", "shape": "C1-S2-C4-C5 -80°; C6-C7-S8-H15 97°", "delta_e_kcal_per_mol": 0.05}